# Enthalpies of isomers of C6H7NO2, computed (gas phase, 298.15 K, from a machine-learned potential, ±0.8 kJ/mol)

isomer,enthalpy above the lowest of these (kJ/mol)
C#CC[C@H]1C(=O)N[C@@H]1O,4
C#CC[C@H]1C(=O)N[C@H]1O,0